Conformers, computed (isolated molecules, atoms numbered as in the SMILES, hydrogens last, machine-learned potential, ±0.004 eV):

CN[C@H]1O[C@@H](F)[C@@H]2OCC[C@H]21

conformer: shape | ΔE (eV)
1: C1-N2-C3-O4 61° | 0.000
2: C1-N2-C3-O4 65° | 0.098
3: C1-N2-C3-O4 -54° | 0.098
4: C1-N2-C3-O4 155° | 0.101
5: C1-N2-C3-O4 160° | 0.200

COCN(C(=O)O)c1ccc(C(F)(F)F)cc1

1: C1-O2-C3-N4 71°; O2-C3-N4-C5 -98°; C3-N4-C5-O6 -4°; N4-C5-O7-H23 -179°; C3-N4-C8-C9 130° | 0.000
2: C1-O2-C3-N4 71°; O2-C3-N4-C5 -103°; C3-N4-C5-O6 -1°; N4-C5-O7-H23 178°; C3-N4-C8-C9 -109° | 0.043
3: C1-O2-C3-N4 71°; O2-C3-N4-C5 -103°; C3-N4-C5-O6 -2°; N4-C5-O7-H23 179°; C3-N4-C8-C9 -109° | 0.043
4: C1-O2-C3-N4 174°; O2-C3-N4-C5 -82°; C3-N4-C5-O6 172°; N4-C5-O7-H23 -180°; C3-N4-C8-C9 146° | 0.064
5: C1-O2-C3-N4 -70°; O2-C3-N4-C5 -77°; C3-N4-C5-O6 176°; N4-C5-O7-H23 -179°; C3-N4-C8-C9 52° | 0.101

CC(C)(C)COCc1ccc(C(F)(F)F)cc1

1: C1-C2-C5-O6 180°; C2-C5-O6-C7 -176°; C5-O6-C7-C8 70°; O6-C7-C8-C9 -139°; C10-C11-C12-F13 -23° | 0.000
2: C1-C2-C5-O6 61°; C2-C5-O6-C7 -179°; C5-O6-C7-C8 -179°; O6-C7-C8-C9 3°; C10-C11-C12-F13 -98° | 0.015
3: C1-C2-C5-O6 -61°; C2-C5-O6-C7 -180°; C5-O6-C7-C8 -178°; O6-C7-C8-C9 -170°; C10-C11-C12-F13 -151° | 0.016
4: C1-C2-C5-O6 61°; C2-C5-O6-C7 -180°; C5-O6-C7-C8 179°; O6-C7-C8-C9 -74°; C10-C11-C12-F13 -96° | 0.039
5: C1-C2-C5-O6 -59°; C2-C5-O6-C7 -178°; C5-O6-C7-C8 -178°; O6-C7-C8-C9 -91°; C10-C11-C12-F13 -21° | 0.043

C=CC(=N)CC(=O)O

1: C1-C2-C3-N4 180°; C2-C3-C5-C6 180°; C3-C5-C6-O7 -179°; C5-C6-O8-H15 -1°; hydrogen bond O8-H···N4 1.71 Å | 0.000
2: C1-C2-C3-N4 32°; C2-C3-C5-C6 -179°; C3-C5-C6-O7 178°; C5-C6-O8-H15 2°; hydrogen bond O8-H···N4 1.72 Å | 0.073
3: C1-C2-C3-N4 176°; C2-C3-C5-C6 -64°; C3-C5-C6-O7 128°; C5-C6-O8-H15 -179° | 0.080
4: C1-C2-C3-N4 179°; C2-C3-C5-C6 -179°; C3-C5-C6-O7 0°; C5-C6-O8-H15 -180°; hydrogen bond N4-H···O7 2.02 Å | 0.092
5: C1-C2-C3-N4 176°; C2-C3-C5-C6 -72°; C3-C5-C6-O7 -11°; C5-C6-O8-H15 178° | 0.092

CCN1CC[C@H](c2ccccc2)CC1=O

1: C1-C2-N3-C4 82°; C5-C6-C7-C8 75° | 0.000
2: C1-C2-N3-C4 -94°; C5-C6-C7-C8 73° | 0.015
3: C1-C2-N3-C4 -82°; C5-C6-C7-C8 -57° | 0.027
4: C1-C2-N3-C4 89°; C5-C6-C7-C8 -59° | 0.028

CCC[C@](N)(C#N)CC(=O)O

1: C1-C2-C3-C4 -173°; C2-C3-C4-N5 180°; C3-C4-N5-H19 -56°; C3-C4-C8-C9 -178°; C4-C8-C9-O10 8°; hydrogen bond N5-H···O10 2.18 Å | 0.000
2: C1-C2-C3-C4 -176°; C2-C3-C4-N5 -176°; C3-C4-N5-H19 -46°; C3-C4-C8-C9 -53°; C4-C8-C9-O10 135°; hydrogen bond O11-H···N5 1.84 Å | 0.021
3: C1-C2-C3-C4 178°; C2-C3-C4-N5 59°; C3-C4-N5-H19 56°; C3-C4-C8-C9 -65°; C4-C8-C9-O10 -12°; hydrogen bond N5-H···O10 2.22 Å | 0.064
4: C1-C2-C3-C4 175°; C2-C3-C4-N5 60°; C3-C4-N5-H19 -60°; C3-C4-C8-C9 64°; C4-C8-C9-O10 -5° | 0.085
5: C1-C2-C3-C4 -179°; C2-C3-C4-N5 61°; C3-C4-N5-H19 -172°; C3-C4-C8-C9 -63°; C4-C8-C9-O10 -18°; hydrogen bond N5-H···O10 2.22 Å | 0.089